Conformers of O=C(CCO)/N=C/c1ccccc1 (computed, isolated molecules, atoms numbered as in the SMILES, hydrogens last, ±0.1 kcal/mol)

conformer	shape	energy above the lowest (kcal/mol)
1	O1-C2-C3-C4 -9°; C2-C3-C4-O5 64°; C3-C4-O5-H18 -64°; O1-C2-N6-C7 43°; N6-C7-C8-C9 180°; hydrogen bond O5-H···O1 2.14 Å	0.00
2	O1-C2-C3-C4 155°; C2-C3-C4-O5 72°; C3-C4-O5-H18 -55°; O1-C2-N6-C7 -33°; N6-C7-C8-C9 180°; hydrogen bond O5-H···N6 2.06 Å	1.41
3	O1-C2-C3-C4 -31°; C2-C3-C4-O5 -70°; C3-C4-O5-H18 160°; O1-C2-N6-C7 49°; N6-C7-C8-C9 179°	2.58
4	O1-C2-C3-C4 -4°; C2-C3-C4-O5 -177°; C3-C4-O5-H18 -68°; O1-C2-N6-C7 42°; N6-C7-C8-C9 -179°	3.22
5	O1-C2-C3-C4 0°; C2-C3-C4-O5 -180°; C3-C4-O5-H18 179°; O1-C2-N6-C7 -1°; N6-C7-C8-C9 -180°	3.51